# Conformers, calculated (isolated molecules, atoms numbered as in the SMILES, hydrogens last, ±0.4 kJ/mol)

## O=C(O)c1cccc(/C=C\c2ccco2)c1

conformer	shape	ΔE (kJ/mol)
1	O1-C2-O3-H17 0°; O1-C2-C4-C5 -1°; C7-C8-C9-C10 -132°; C9-C10-C11-C12 12°	0.00
2	O1-C2-O3-H17 0°; O1-C2-C4-C5 2°; C7-C8-C9-C10 -54°; C9-C10-C11-C12 -12°	0.18
3	O1-C2-O3-H17 0°; O1-C2-C4-C5 -178°; C7-C8-C9-C10 -52°; C9-C10-C11-C12 -13°	0.19
4	O1-C2-O3-H17 0°; O1-C2-C4-C5 -179°; C7-C8-C9-C10 -44°; C9-C10-C11-C12 174°	0.73
5	O1-C2-O3-H17 0°; O1-C2-C4-C5 178°; C7-C8-C9-C10 -134°; C9-C10-C11-C12 9°	0.76

## O=C/C=C\c1cccc(-c2ccncc2)c1

conformer	shape	ΔE (kJ/mol)
1	O1-C2-C3-C4 -172°; C3-C4-C5-C6 -140°; C8-C9-C10-C11 -35°	0.00
2	O1-C2-C3-C4 -174°; C3-C4-C5-C6 42°; C8-C9-C10-C11 -143°	0.69
3	O1-C2-C3-C4 -174°; C3-C4-C5-C6 -140°; C8-C9-C10-C11 38°	0.85
4	O1-C2-C3-C4 173°; C3-C4-C5-C6 -41°; C8-C9-C10-C11 38°	0.89

## O=C/C=C/c1cccc(B(O)O)c1

conformer	shape	ΔE (kJ/mol)
1	O1-C2-C3-C4 -179°; C3-C4-C5-C6 -1°; C8-C9-B10-O11 179°; C9-B10-O11-H20 -180°; C9-B10-O12-H21 0°	0.00
2	O1-C2-C3-C4 180°; C3-C4-C5-C6 -6°; C8-C9-B10-O11 180°; C9-B10-O11-H20 179°; C9-B10-O12-H21 179°	6.92
3	O1-C2-C3-C4 180°; C3-C4-C5-C6 -176°; C8-C9-B10-O11 179°; C9-B10-O11-H20 180°; C9-B10-O12-H21 179°	7.11
4	O1-C2-C3-C4 -1°; C3-C4-C5-C6 175°; C8-C9-B10-O11 0°; C9-B10-O11-H20 -180°; C9-B10-O12-H21 -179°	15.64